## Electron affinities of radicals, calculated (isolated molecules, 298.15 K, ±0.5 kcal/mol)

| radical | anion | electron affinity (kcal/mol) |
| --- | --- | --- |
| C[N]C1CCCCC1C | C[N-]C1CCCCC1C | 18.4 |